Calculated enthalpies of isomers of C6H8N2O2 (isolated molecules, 298.15 K, ±0.009 eV):

| isomer | ΔH relative to the lowest isomer listed (eV) |
| --- | --- |
| CC#CC/C(=N\O)C(N)=O | 0.000 |
| CC#CC/C(=N/O)C(N)=O | 0.128 |